**Computed electron affinities of radicals (isolated molecules, 298.15 K, ±0.5 kcal/mol)**

radical: anion; electron affinity (kcal/mol)
- COCC=C=C[CH]C=O: COCC=C=C[CH-]C=O; 48.1